## Calculated bonds broken and formed (isolated molecules, 298.15 K, bond dissociation enthalpies in kJ/mol, ±2 kJ/mol)

CC(=O)c1ccc(C(=O)O)nc1 + hydrogen chloride, Cl → CC(=O)c1cnc(C(=O)O)c(Cl)c1 + hydrogen, [H][H]
Broken: C-H in CC(=O)c1ccc(C(=O)O)nc1 485, Cl-H in hydrogen chloride, Cl 431
Formed: C-Cl in CC(=O)c1cnc(C(=O)O)c(Cl)c1 390, H-H in hydrogen, [H][H] 435
ΔH = 916 - 825 = 91 kJ/mol

CC(=O)NC1CC(=O)N(C(N)=O)C1 + chlorine, ClCl → CC(=O)NC1CN(C(N)=O)C(=O)C1Cl + hydrogen chloride, Cl
Broken: C-H in CC(=O)NC1CC(=O)N(C(N)=O)C1 403, Cl-Cl in chlorine, ClCl 242
Formed: C-Cl in CC(=O)NC1CN(C(N)=O)C(=O)C1Cl 324, H-Cl in hydrogen chloride, Cl 431
ΔH = 645 - 755 = -110 kJ/mol